Reaction energies (computed, gas phase, 298.15 K, from a machine-learned potential, ±0.03 eV):

reaction: type; reaction enthalpy (eV)
- CSc1ccc2c([N+](=O)[O-])c[nH]c2c1 + chlorine (ClCl) = CSc1ccc2c([N+](=O)[O-])c(Cl)[nH]c2c1 + hydrogen chloride (Cl): chlorination of the aromatic ring; -1.038
- CSc1ccc2c([N+](=O)[O-])c[nH]c2c1 + 3 hydrogen ([H][H]) = CSc1ccc2c(N)c[nH]c2c1 + 2 water (O): reduction of the nitro group with hydrogen; -4.532